Reaction thermochemistry (computed, gas phase, 298.15 K, from a machine-learned potential, ±0.7 kcal/mol)

reaction                                                                                                     type                                                             ΔH (kcal/mol)  ΔG (kcal/mol)
N#Cc1nc(O)c(Cl)o1 + Cl (hydrogen chloride) ⇌ N#Cc1nc(O)co1 + ClCl (chlorine)                                 reverse of the chlorination of the aromatic ring                 23.6           23.2
C#N (hydrogen cyanide) + Cc1nc(O)co1 ⇌ N#Cc1nc(O)co1 + C (methane)                                           reverse of the exchange of groups with methane                   2.0            2.9
NC(=O)c1coc(-c2ccc([N+](=O)[O-])cc2)n1 + O (water) ⇌ NC(=O)c1coc(-c2ccccc2)n1 + O[N+](=O)[O-] (nitric acid)  reverse of the nitration of the aromatic ring with nitric acid   29.3           27.8
NC(=O)c1coc(-c2ccccc2Cl)n1 + Cl (hydrogen chloride) ⇌ NC(=O)c1coc(-c2ccccc2)n1 + ClCl (chlorine)             reverse of the chlorination of the aromatic ring                 24.7           23.9
N (ammonia) + NC(=O)c1nc(C(=O)O)co1 ⇌ NC(=O)c1coc(C(N)=O)n1 + O (water)                                      reverse of the hydrolysis of the C(=O)-N bond                    -4.7           -5.1
NC(=O)c1nc(C(N)=O)c(Cl)o1 + Cl (hydrogen chloride) ⇌ NC(=O)c1coc(C(N)=O)n1 + ClCl (chlorine)                 reverse of the chlorination of the aromatic ring                 23.7           23.3
NC(=O)c1nc(C2CC2)oc1Cl + Cl (hydrogen chloride) ⇌ NC(=O)c1coc(C2CC2)n1 + ClCl (chlorine)                     reverse of the chlorination of the aromatic ring                 24.2           23.7
CCCc1nc(C(N)=O)co1 ⇌ NC(=O)c1coc(C2CC2)n1 + [H][H] (hydrogen)                                                reverse of the opening of the three-membered ring with hydrogen  35.7           27.9
NC(=O)c1coc(C=O)n1 + [H][H] (hydrogen) ⇌ NC(=O)c1coc(CO)n1                                                   reverse of the loss of hydrogen from the alcohol                 -19.9          -11.9
NC(=O)c1nc(CO)oc1Cl + Cl (hydrogen chloride) ⇌ NC(=O)c1coc(CO)n1 + ClCl (chlorine)                           reverse of the chlorination of the aromatic ring                 23.9           23.5
NC(=O)c1nc(Cl)oc1Cl + Cl (hydrogen chloride) ⇌ NC(=O)c1coc(Cl)n1 + ClCl (chlorine)                           reverse of the chlorination of the aromatic ring                 23.6           23.2
NC(=O)c1nc(Cl)oc1[N+](=O)[O-] + O (water) ⇌ NC(=O)c1coc(Cl)n1 + O[N+](=O)[O-] (nitric acid)                  reverse of the nitration of the aromatic ring with nitric acid   14.1           12.8
NC(=O)c1nc(F)oc1[N+](=O)[O-] + O (water) ⇌ NC(=O)c1coc(F)n1 + O[N+](=O)[O-] (nitric acid)                    reverse of the nitration of the aromatic ring with nitric acid   13.9           12.3
NC(=O)c1nc(F)oc1Cl + Cl (hydrogen chloride) ⇌ NC(=O)c1coc(F)n1 + ClCl (chlorine)                             reverse of the chlorination of the aromatic ring                 23.3           22.9
NC(=O)c1nc(N)oc1[N+](=O)[O-] + O (water) ⇌ NC(=O)c1coc(N)n1 + O[N+](=O)[O-] (nitric acid)                    reverse of the nitration of the aromatic ring with nitric acid   17.8           16.1
N (ammonia) + Nc1nc(C(=O)O)co1 ⇌ NC(=O)c1coc(N)n1 + O (water)                                                reverse of the hydrolysis of the C(=O)-N bond                    -4.3           -4.8
NC(=O)c1nc(O)oc1[N+](=O)[O-] + O (water) ⇌ NC(=O)c1coc(O)n1 + O[N+](=O)[O-] (nitric acid)                    reverse of the nitration of the aromatic ring with nitric acid   16.5           14.7
N (ammonia) + O=C(O)c1coc(O)n1 ⇌ NC(=O)c1coc(O)n1 + O (water)                                                reverse of the hydrolysis of the C(=O)-N bond                    -4.9           -5.3
NC(=O)c1nc([N+](=O)[O-])oc1Cl + Cl (hydrogen chloride) ⇌ NC(=O)c1coc([N+](=O)[O-])n1 + ClCl (chlorine)       reverse of the chlorination of the aromatic ring                 23.3           22.9
N (ammonia) + O=C(O)c1coc([N+](=O)[O-])n1 ⇌ NC(=O)c1coc([N+](=O)[O-])n1 + O (water)                          reverse of the hydrolysis of the C(=O)-N bond                    -6.2           -6.3
N (ammonia) + O=C(O)c1nc(Br)co1 ⇌ NC(=O)c1nc(Br)co1 + O (water)                                              reverse of the hydrolysis of the C(=O)-N bond                    -5.7           -6.2
Cc1nc(Br)co1 + NC=O (formamide) ⇌ NC(=O)c1nc(Br)co1 + C (methane)                                            reverse of the exchange of groups with methane                   -3.9           -1.3
NC(=O)c1nc(C(=O)O)c([N+](=O)[O-])o1 + O (water) ⇌ NC(=O)c1nc(C(=O)O)co1 + O[N+](=O)[O-] (nitric acid)        reverse of the nitration of the aromatic ring with nitric acid   15.0           13.0
N (ammonia) + O=C(O)c1coc(C(=O)O)n1 ⇌ NC(=O)c1nc(C(=O)O)co1 + O (water)                                      reverse of the hydrolysis of the C(=O)-N bond                    -5.7           -6.2